## Calculated isomers (gas phase, 298.15 K, machine-learned potential, ±0.017 eV)

### C6H12N2O4

{"isomer": "COC(=O)CCCCN[N+](=O)[O-]", "delta_h_relative_to_the_lowest_isomer_listed_ev": 4.470}
{"isomer": "CN(C)COC(=O)[C@H](O)C(N)=O", "delta_h_relative_to_the_lowest_isomer_listed_ev": 1.241}
{"isomer": "COC(=O)CNC(=O)[C@H](N)CO", "delta_h_relative_to_the_lowest_isomer_listed_ev": 1.079}
{"isomer": "COC(=O)CNC(=O)OCCN", "delta_h_relative_to_the_lowest_isomer_listed_ev": 1.033}
{"isomer": "CC(=O)OCOC(=O)NCCN", "delta_h_relative_to_the_lowest_isomer_listed_ev": 0.772}
{"isomer": "CC(=O)N[C@](N)(O)CCC(=O)O", "delta_h_relative_to_the_lowest_isomer_listed_ev": 0.000}

### C10H19BrN4O2

{"isomer": "O=C(N[C@]1(Br)CNCN1)[C@H]1CCNCOCC1", "delta_h_relative_to_the_lowest_isomer_listed_ev": 0.069}
{"isomer": "O=C(N[C@]1(Br)CNCN1)[C@@H]1CCNCOCC1", "delta_h_relative_to_the_lowest_isomer_listed_ev": 0.000}